**Electron affinities of radicals (computed, isolated molecules, 298.15 K, ±0.03 eV)**

radical,anion,electron affinity (eV)
C1CC2COC2C[N]1,C1CC2COC2C[N-]1,0.988
C1CC2COC([N]c3nn[nH]n3)C2CCS1,C1CC2COC([N-]c3nn[nH]n3)C2CCS1,2.317
C1CC2COC(NC3=N[N]N=N3)C2CCS1,C1CC2COC(Nc3nn[n-]n3)C2CCS1,3.447